A distorted molecule, calculated positions (Å) and forces (eV/Å, ±0.009). Atoms in the order of the SMILES, hydrogens last

# CC(=O)C/C=C\N(C)C

Energy above the relaxed shape: 1.96 eV

22
positions, forces
C 0.28 3.28 -0.14 -2.80 -5.28 1.29
C 0.94 1.99 -0.52 1.52 -2.01 -3.30
O 1.28 1.75 -1.73 -1.08 0.94 3.39
C 1.25 0.88 0.56 -1.83 3.77 0.04
C -0.02 0.40 1.18 0.81 0.89 0.86
C -0.84 -0.57 0.88 1.28 -2.90 -4.65
N -0.81 -1.49 -0.24 2.02 4.64 -0.23
C -1.42 -2.66 -0.04 -1.36 -6.13 1.52
C 0.32 -1.53 -1.19 1.93 2.22 4.97
H 0.69 3.67 0.69 1.75 1.87 2.52
H 0.15 3.82 -0.96 -0.26 2.75 -3.13
H -0.75 2.94 0.23 1.14 0.48 -0.59
H 1.84 1.49 1.24 0.11 -0.37 0.69
H 1.85 0.19 0.12 1.46 -1.99 -1.19
H -0.37 0.92 2.03 0.02 0.75 0.72
H -1.69 -0.83 1.36 -2.24 0.04 2.13
H -1.67 -3.22 -0.98 0.32 0.68 0.81
H -2.38 -2.58 0.52 0.57 0.11 -0.28
H -0.77 -3.51 0.63 -1.23 1.90 -1.45
H 0.67 -0.52 -1.47 -0.65 -0.76 -0.41
H 0.11 -2.20 -1.90 -0.93 -1.92 -3.09
H 1.19 -1.98 -0.61 -0.54 0.31 -0.64